Computed reaction enthalpies from bond strengths (gas phase, 298.15 K, bond dissociation enthalpies in kcal/mol, ±0.6 kcal/mol):

CC(=O)OC(C[N+](=O)[O-])S(C)(=O)=O + [H][H] → C + CS(=O)(=O)C(C[N+](=O)[O-])OC=O: ΔH -3.8 kcal/mol
  broken: C-C in CC(=O)OC(C[N+](=O)[O-])S(C)(=O)=O 97.9, H-H in [H][H] 104.1
  formed: C-H in C 104.7, C-H in CS(=O)(=O)C(C[N+](=O)[O-])OC=O 101.1